Computed enthalpies of isomers (gas phase, 298.15 K)

**C14H17BN4O4 (±0.04 eV)**

isomer	ΔH relative to the lowest isomer listed (eV)
CO[C@H](OB(O)c1ccnnc1)C(=O)c1cncnc1C(C)C	0.000
C#C[C@H]1N[C@H](C#Cc2cnno2)C[C@@H](B(O)O)C[C@@H]1NC(C)=O	2.565

**C14H18N6OS (±0.014 eV)**

isomer	ΔH relative to the lowest isomer listed (eV)
CN/C(=C\c1ncn(/C=C/c2ncc(SC)cc2N)n1)OC	0.000
CN/C(=C\c1ncn(/C=C\c2ncc(SC)cc2N)n1)OC	0.122
CN/C(=C/c1ncn(/C=C/c2ncc(SC)cc2N)n1)OC	0.291
CN/C(=C/c1ncn(/C=C\c2ncc(SC)cc2N)n1)OC	0.388

**C13H9ClO (±0.03 eV)**

isomer	ΔH relative to the lowest isomer listed (eV)
Clc1ccc(C=C=Cc2ccco2)cc1	0.000
Clc1ccc(CC#Cc2ccco2)cc1	0.233
Clc1ccc([C@H]2C=C2c2ccco2)cc1	0.788
Clc1ccc(C2=C[C@H]2c2ccco2)cc1	0.802

**C6H13BrOSi (±0.018 eV)**

isomer	ΔH relative to the lowest isomer listed (eV)
C[Si](C)(C)C/C(O)=C/Br	0.000
C[Si](C)(C)[C@H](O)/C=C\Br	0.549